## Reaction thermochemistry (computed, isolated molecules, 298.15 K, machine-learned potential, ±2 kJ/mol)

reaction,type,ΔH (kJ/mol)
CC(=O)SCF + C -> CC + O=CSCF,exchange of groups with methane,44.6
CC(=O)SCF + ClCl -> O=C(CCl)SCF + Cl,chlorination of a saturated carbon,-92.3
CC(=O)SCF + OO -> CC(=O)S(=O)CF + O,oxidation of the sulfur atom with hydrogen peroxide,-161.4
CC(=O)SCF + ClCl -> CC(=O)SC(F)Cl + Cl,chlorination of a saturated carbon,-111.5